## Bond dissociation enthalpy by substituent, computed (gas phase, 298.15 K, from a machine-learned potential, ±0.02 eV)

substituent: molecule; product; bond dissociation enthalpy (eV)
acetoxy: CC(=O)OC(CO)C[Si](C)(C)C; CC(=O)OC([CH]O)C[Si](C)(C)C + [H]; 3.967
methoxymethyl: COCC(CO)C[Si](C)(C)C; COCC([CH]O)C[Si](C)(C)C + [H]; 4.047
carboxymethyl: C[Si](C)(C)CC(CO)CC(=O)O; C[Si](C)(C)CC([CH]O)CC(=O)O + [H]; 4.080
dimethylphosphino: CP(C)C(CO)C[Si](C)(C)C; CP(C)C([CH]O)C[Si](C)(C)C + [H]; 4.082
dihydroxyboryl: C[Si](C)(C)CC(CO)B(O)O; C[Si](C)(C)CC([CH]O)B(O)O + [H]; 4.109
isopropenyl: C=C(C)C(CO)C[Si](C)(C)C; C=C(C)C([CH]O)C[Si](C)(C)C + [H]; 4.123
H: C[Si](C)(C)CCCO; C[Si](C)(C)CC[CH]O + [H]; 4.131

mercapto: NC(O)(S)CC=O; [NH]C(O)(S)CC=O + [H]; 4.414
H: NC(O)CC=O; [NH]C(O)CC=O + [H]; 4.446
isopropyl: CC(C)C(N)(O)CC=O; CC(C)C([NH])(O)CC=O + [H]; 4.455
4-aminophenyl: Nc1ccc(C(N)(O)CC=O)cc1; [NH]C(O)(CC=O)c1ccc(N)cc1 + [H]; 4.458
propargyl: C#CCC(N)(O)CC=O; C#CCC([NH])(O)CC=O + [H]; 4.485
cyano: N#CC(N)(O)CC=O; N#CC([NH])(O)CC=O + [H]; 4.553
trifluoromethoxy: NC(O)(CC=O)OC(F)(F)F; [NH]C(O)(CC=O)OC(F)(F)F + [H]; 4.615

phenyl: N#CCCCCc1ccccc1; N#C[CH]CCCc1ccccc1 + [H]; 4.013
tert-butyl: CC(C)(C)CCCCC#N; CC(C)(C)CCC[CH]C#N + [H]; 4.015
mercapto: N#CCCCCS; N#C[CH]CCCS + [H]; 4.015
aminomethyl: N#CCCCCCN; N#C[CH]CCCCN + [H]; 4.018
methoxy: COCCCCC#N; COCCC[CH]C#N + [H]; 4.021
ethynyl: C#CCCCCC#N; C#CCCC[CH]C#N + [H]; 4.022
bromo: N#CCCCCBr; N#C[CH]CCCBr + [H]; 4.025
acetyl: CC(=O)CCCCC#N; CC(=O)CCC[CH]C#N + [H]; 4.029
H: CCCCC#N; CCC[CH]C#N + [H]; 4.041
benzyl: N#CCCCCCc1ccccc1; N#C[CH]CCCCc1ccccc1 + [H]; 4.045
methoxycarbonyl: COC(=O)CCCCC#N; COC(=O)CCC[CH]C#N + [H]; 4.053
acetoxy: CC(=O)OCCCCC#N; CC(=O)OCCC[CH]C#N + [H]; 4.094